Car of single atoms of H and N, H13N13, computed:

Start (Å):
N (-3.81, 0.06, -0.02); H (-2.84, 0.02, 0.05); N (-1.66, -0.02, 0.08); H (-0.51, -0.02, 0.10); N (0.69, -0.01, -0.07); H (1.85, 0.03, -0.03); N (2.85, 0.10, 0.02); H (3.78, 0.11, -0.02); N (3.80, 1.20, 0.02); H (2.77, 1.60, -0.02); N (1.79, 1.62, 0.07); H (1.23, 2.65, -0.03); N (0.41, 3.14, -0.07); H (-0.70, 2.98, -0.07); N (-1.51, 2.81, 0.02); H (-2.19, 1.83, -0.00); N (-3.03, 1.51, -0.11); H (-3.77, 1.13, 0.05); N (-1.22, -1.17, 0.05); H (-3.33, -1.22, 0.03); N (-2.84, -2.12, -0.14); H (-1.74, -1.99, 0.03); N (3.31, -1.15, 0.10); H (1.23, -1.12, -0.03); N (1.80, -2.11, -0.04); H (2.71, -2.00, -0.02)

Relaxed: H4N4, H3N2, 2 H2N2, H2N and N2 (nitrogen)
Energy released: 5483 kJ/mol, ±2%

Relaxed positions (Å):
N (-2.36, 0.74, -0.90); H (-2.06, 1.57, -1.41); N (-0.68, -2.35, 0.79); H (-0.37, 0.32, -0.21); N (0.63, 0.53, -0.08); H (2.38, -0.51, -0.00); N (3.39, -0.32, 0.01); H (4.71, 0.99, 0.10); N (3.69, 0.93, 0.10); H (1.76, 1.94, 0.10); N (0.76, 1.76, -0.01); H (-0.58, 3.50, 0.08); N (-1.09, 4.40, 0.02); H (-2.81, 5.02, 0.01); N (-2.30, 4.13, 0.09); H (-2.87, 2.17, 0.47); N (-2.73, 1.18, 0.32); H (-3.22, 0.50, 0.87); N (-0.83, -3.34, 0.35); H (-3.37, -1.26, -0.57); N (-3.81, -1.61, 0.29); H (-4.17, -2.54, 0.05); N (4.21, -1.31, -0.06); H (3.67, -2.98, -0.97); N (3.39, -2.49, -0.13); H (3.69, -3.09, 0.63)


Car of single atoms of H, Na and O, Na8H8O9:

Start (Å):
O (-6.32, 0.01, -0.04); Na (-2.61, -0.03, 0.03); O (-0.79, 0.01, 0.05); H (1.04, -0.01, 0.00); Na (3.03, -0.03, -0.07); O (4.89, -0.05, -0.05); H (6.47, 0.35, 0.05); Na (6.42, 2.34, 0.00); O (4.91, 2.64, -0.06); H (3.02, 2.89, -0.03); Na (2.26, 4.57, 0.01); O (0.88, 5.25, 0.01); H (-1.17, 5.06, 0.02); Na (-2.80, 4.62, -0.05); O (-3.59, 3.09, -0.09); H (-5.31, 2.46, 0.08); Na (-6.32, 1.89, 0.07); O (-2.04, -2.03, 0.03); H (-5.61, -1.91, -0.12); Na (-4.71, -3.46, -0.05); O (-2.84, -3.47, -0.04); H (5.62, -1.97, -0.05); Na (2.02, -1.97, -0.02); O (2.99, -3.42, 0.02); H (4.73, -3.52, 0.13)

Relaxed: Na8H8O9
Energy released: 5417 kJ/mol, ±2%

Relaxed positions (Å):
O (-4.92, -1.22, -1.06); Na (-1.27, 1.23, 0.68); O (0.92, 0.99, 1.31); H (1.03, 1.08, 2.26); Na (2.61, 0.28, 0.09); O (4.50, -0.91, 0.43); H (4.94, -1.39, 1.13); Na (5.32, 0.96, -0.30); O (3.53, 2.12, -0.68); H (3.53, 2.63, -1.49); Na (1.53, 2.92, 0.18); O (-0.18, 3.90, -0.73); H (0.11, 4.21, -1.60); Na (-2.29, 3.93, -0.49); O (-3.21, 2.39, 0.67); H (-3.73, 2.66, 1.43); Na (-3.88, 0.27, 0.10); O (-2.05, -0.97, 0.75); H (-5.79, -1.40, -1.38); Na (-2.98, -2.05, -1.00); O (-1.45, -0.54, -0.64); H (3.23, -1.80, 0.17); Na (0.11, -1.24, 0.77); O (2.26, -2.06, 0.00); H (2.28, -2.67, -0.74)

Heated to 2200 K, 1.5 ps at each temperature: Na8H6O8 and H2O


Tree of single atoms of O and P, P6O6:

Start (Å):
O 0.02 -0.13 0.12
P 0.04 1.86 -0.04
O 0.04 3.57 0.08
P 0.00 5.42 -0.05
O -0.08 7.25 0.00
P 0.07 9.19 -0.00
O -3.82 3.74 -0.11
P -1.90 3.27 -0.02
O 1.90 3.22 0.04
P 3.90 3.86 -0.16
O -2.50 7.10 -0.03
P 2.62 7.06 -0.10

Relaxed: P6O6
Energy released: 30.9 eV, ±2%